Calculated reaction enthalpies from bond strengths (gas phase, 298.15 K, bond dissociation enthalpies in kJ/mol, from a machine-learned potential, ±2 kJ/mol)

CC(C)(C)c1cccc(C(=O)OCC(=O)O)c1 + methane (C) → CC(=O)c1cccc(C(C)(C)C)c1 + O=C(O)CO; broken C-O in CC(C)(C)c1cccc(C(=O)OCC(=O)O)c1 423.0, C-H in methane (C) 438.0; formed C-C in CC(=O)c1cccc(C(C)(C)C)c1 355.2, O-H in O=C(O)CO 456.4; ΔH 861.0 - 811.6 = 49.4 kJ/mol

NCc1nc(C=O)co1 + methane (C) → methylamine (CN) + Cc1nc(C=O)co1; broken N-C in NCc1nc(C=O)co1 310.1, C-H in methane (C) 438.0; formed N-C in methylamine (CN) 352.4, C-H in Cc1nc(C=O)co1 381.9; ΔH 748.1 - 734.3 = 13.8 kJ/mol